Computed conformers (isolated molecules, atoms numbered as in the SMILES, hydrogens last, machine-learned potential, ±0.1 kcal/mol):

**O=[N+]([O-])c1ccc(C(F)F)o1**

conformer: shape | ΔE (kcal/mol)
1: O1-N2-C4-C5 179°; C6-C7-C8-F9 -59° | 0.00
2: O1-N2-C4-C5 0°; C6-C7-C8-F9 -121° | 0.22

**CCCCCc1ccc(Cl)cc1**

1: C1-C2-C3-C4 -179°; C2-C3-C4-C5 179°; C3-C4-C5-C6 63°; C4-C5-C6-C7 -104° | 0.00
2: C1-C2-C3-C4 -178°; C2-C3-C4-C5 -178°; C3-C4-C5-C6 -179°; C4-C5-C6-C7 91° | 0.06
3: C1-C2-C3-C4 174°; C2-C3-C4-C5 64°; C3-C4-C5-C6 61°; C4-C5-C6-C7 72° | 0.31
4: C1-C2-C3-C4 -64°; C2-C3-C4-C5 -176°; C3-C4-C5-C6 -180°; C4-C5-C6-C7 -88° | 0.60
5: C1-C2-C3-C4 -175°; C2-C3-C4-C5 -64°; C3-C4-C5-C6 -175°; C4-C5-C6-C7 90° | 0.62

**CC(=O)[C@H]1C[C@H](Cc2ccccc2)OC1=O**

1: C1-C2-C4-C5 169°; C5-C6-C7-C8 -51°; C6-C7-C8-C9 -80° | 0.00
2: C1-C2-C4-C5 170°; C5-C6-C7-C8 -52°; C6-C7-C8-C9 104° | 0.94
3: C1-C2-C4-C5 171°; C5-C6-C7-C8 65°; C6-C7-C8-C9 76° | 1.28
4: C1-C2-C4-C5 171°; C5-C6-C7-C8 176°; C6-C7-C8-C9 -96° | 1.74